**Reaction energies (computed, isolated molecules, 298.15 K, ±2 to 5 kJ/mol)**

reaction,type,ΔH (kJ/mol),Gibbs energy of reaction (kJ/mol)
Cn1nnnc1C(=O)N(C(=O)O)c1cc(C#N)ccn1 + O → Cn1nnnc1C(=O)O + N#Cc1ccnc(NC(=O)O)c1,hydrolysis of the C(=O)-N bond,-41,-54
Cn1nnnc1N=C(n1nnc(C#N)n1)C(C)(C)C + [H][H] → Cn1nnnc1NC(n1nnc(C#N)n1)C(C)(C)C,hydrogenation of the C=N bond,-125,-88
Cn1nnnc1P(C)C + ClCl → CP(C)c1nnnn1CCl + Cl,chlorination of a saturated carbon,-110,-106
Cn1nnnc1S + ClCl → Sc1nnnn1CCl + Cl,chlorination of a saturated carbon,-105,-100
Cn1nnnc1[N+](=O)[O-] + 3 [H][H] → Cn1nnnc1N + 2 O,reduction of the nitro group with hydrogen,-521,-509
FC#CC1CCCCC2CCNC2(C(F)F)N1 + C → CC12NCCC1CCCCC(C#CF)N2 + FCF,exchange of groups with methane,42,33
FC#Cn1nnc(Cl)n1 + [H][H] → FC=Cn1nnc(Cl)n1,hydrogenation of the C#C bond to C=C,-298,-259
FC(Cl)SC1NCC(Cl)CS1 + O → OC(F)SC1NCC(Cl)CS1 + Cl,exchange of chlorine for hydroxyl,-25,-20
FC(F)(Br)c1nnon1 + C → Cc1nnon1 + FC(F)Br,exchange of groups with methane,-29,-39
FC(F)(CCC1CCCC2CCCC21)c1nnn[nH]1 + C → CC1CCCC2CCCC12 + CCC(F)(F)c1nnn[nH]1,exchange of groups with methane,10,-6
FC(F)(Cl)c1nnon1 + C → Cc1nnon1 + FC(F)Cl,exchange of groups with methane,-30,-41
FC(F)(F)C(=Nc1nnnc2c1CCC2)c1ccccn1 + ClCl → FC(F)(F)C(=Nc1nnnc2c1CC(Cl)C2)c1ccccn1 + Cl,chlorination of a saturated carbon,-125,-121